Deprotonation enthalpies, computed (gas phase, 298.15 K, ±2 kJ/mol):

O=CN1CCC(CO)CC1:

ion formed	atom	deprotonation enthalpy (kJ/mol)
O=CN1CCC(C[O-])CC1	O	1529

CS(=O)C=CC(=O)OCc1ccc(C#N)cc1:

ion formed	atom	deprotonation enthalpy (kJ/mol)
[CH2-]S(=O)C=CC(=O)OCc1ccc(C#N)cc1	C	1513

CN(C)C1CCCC1CN:

ion formed	atom	deprotonation enthalpy (kJ/mol)
CN(C)C1CCCC1C[NH-]	N	1645